Conformers of O=C(Br)Oc1nc(SC(=O)COC(F)(F)F)c(OC(F)(F)F)o1, computed (gas phase, atoms numbered as in the SMILES, hydrogens last, machine-learned potential, ±0.1 kcal/mol):

conformer: shape, energy above the lowest (kcal/mol)
1: O1-C2-O4-C5 0°; C2-O4-C5-N6 102°; N6-C7-S8-C9 121°; C7-S8-C9-O10 2°; S8-C9-C11-O12 9°, 0.00
2: O1-C2-O4-C5 0°; C2-O4-C5-N6 -101°; N6-C7-S8-C9 -95°; C7-S8-C9-O10 -8°; S8-C9-C11-O12 163°, 1.08
3: O1-C2-O4-C5 0°; C2-O4-C5-N6 -103°; N6-C7-S8-C9 107°; C7-S8-C9-O10 1°; S8-C9-C11-O12 175°, 1.33
4: O1-C2-O4-C5 0°; C2-O4-C5-N6 103°; N6-C7-S8-C9 107°; C7-S8-C9-O10 6°; S8-C9-C11-O12 -162°, 1.35
5: O1-C2-O4-C5 -1°; C2-O4-C5-N6 -100°; N6-C7-S8-C9 105°; C7-S8-C9-O10 8°; S8-C9-C11-O12 -161°, 1.53